# Bond lengths and angles (computed, isolated molecules, atoms numbered as in the SMILES, hydrogens last)

## N[C@@H](NCO)[C@@]1(CS[C@@H]2CC[C@@H]3NCCC[C@@H]3C2)NCCS1

{"bond": "N1-C2", "length_angstrom": 1.459}
{"bond": "C2-N3", "length_angstrom": 1.455}
{"bond": "N3-C4", "length_angstrom": 1.428}
{"bond": "C4-O5", "length_angstrom": 1.433}
{"bond": "C2-C6", "length_angstrom": 1.545}
{"bond": "C6-C7", "length_angstrom": 1.530}
{"bond": "C7-S8", "length_angstrom": 1.814}
{"bond": "S8-C9", "length_angstrom": 1.819}
{"bond": "C9-C10", "length_angstrom": 1.526}
{"bond": "C10-C11", "length_angstrom": 1.527}
{"bond": "C11-C12", "length_angstrom": 1.523}
{"bond": "C12-N13", "length_angstrom": 1.463}
{"bond": "N13-C14", "length_angstrom": 1.461}
{"bond": "C14-C15", "length_angstrom": 1.526}
{"bond": "C15-C16", "length_angstrom": 1.526}
{"bond": "C16-C17", "length_angstrom": 1.530}
{"bond": "C17-C18", "length_angstrom": 1.530}
{"bond": "C6-N19", "length_angstrom": 1.447}
{"bond": "N19-C20", "length_angstrom": 1.452}
{"bond": "C20-C21", "length_angstrom": 1.527}
{"bond": "C21-S22", "length_angstrom": 1.807}
{"bond": "S22-C6", "length_angstrom": 1.882}
{"bond": "C18-C9", "length_angstrom": 1.521}
{"bond": "C17-C12", "length_angstrom": 1.538}

{"angle": "N1-C2-N3", "value_degrees": 117.4}
{"angle": "N1-C2-C6", "value_degrees": 111.1}
{"angle": "N3-C2-C6", "value_degrees": 109.3}
{"angle": "C2-N3-C4", "value_degrees": 115.3}
{"angle": "N3-C4-O5", "value_degrees": 116.1}
{"angle": "C2-C6-C7", "value_degrees": 115.0}
{"angle": "C2-C6-N19", "value_degrees": 110.6}
{"angle": "C2-C6-S22", "value_degrees": 107.5}
{"angle": "C7-C6-N19", "value_degrees": 111.3}
{"angle": "C7-C6-S22", "value_degrees": 104.9}
{"angle": "N19-C6-S22", "value_degrees": 107.1}
{"angle": "C6-C7-S8", "value_degrees": 117.5}
{"angle": "C7-S8-C9", "value_degrees": 104.5}
{"angle": "S8-C9-C10", "value_degrees": 106.7}

## N[C@@H](NCO)[C@@]1(CS[C@@H]2CC[C@@H]3NCCC[C@H]3C2)NCCS1

{"bond": "N1-C2", "length_angstrom": 1.453}
{"bond": "C2-N3", "length_angstrom": 1.452}
{"bond": "N3-C4", "length_angstrom": 1.447}
{"bond": "C4-O5", "length_angstrom": 1.415}
{"bond": "C2-C6", "length_angstrom": 1.547}
{"bond": "C6-C7", "length_angstrom": 1.525}
{"bond": "C7-S8", "length_angstrom": 1.815}
{"bond": "S8-C9", "length_angstrom": 1.818}
{"bond": "C9-C10", "length_angstrom": 1.523}
{"bond": "C10-C11", "length_angstrom": 1.536}
{"bond": "C11-C12", "length_angstrom": 1.534}
{"bond": "C12-N13", "length_angstrom": 1.459}
{"bond": "N13-C14", "length_angstrom": 1.458}
{"bond": "C14-C15", "length_angstrom": 1.519}
{"bond": "C15-C16", "length_angstrom": 1.523}
{"bond": "C16-C17", "length_angstrom": 1.526}
{"bond": "C17-C18", "length_angstrom": 1.537}
{"bond": "C6-N19", "length_angstrom": 1.447}
{"bond": "N19-C20", "length_angstrom": 1.459}
{"bond": "C20-C21", "length_angstrom": 1.529}
{"bond": "C21-S22", "length_angstrom": 1.810}
{"bond": "S22-C6", "length_angstrom": 1.872}
{"bond": "C18-C9", "length_angstrom": 1.535}
{"bond": "C17-C12", "length_angstrom": 1.524}

{"angle": "N1-C2-N3", "value_degrees": 108.6}
{"angle": "N1-C2-C6", "value_degrees": 114.0}
{"angle": "N3-C2-C6", "value_degrees": 110.2}
{"angle": "C2-N3-C4", "value_degrees": 114.3}
{"angle": "N3-C4-O5", "value_degrees": 115.0}
{"angle": "C2-C6-C7", "value_degrees": 111.3}
{"angle": "C2-C6-N19", "value_degrees": 108.8}
{"angle": "C2-C6-S22", "value_degrees": 108.4}
{"angle": "C7-C6-N19", "value_degrees": 111.1}
{"angle": "C7-C6-S22", "value_degrees": 109.9}
{"angle": "N19-C6-S22", "value_degrees": 107.2}
{"angle": "C6-C7-S8", "value_degrees": 111.7}
{"angle": "C7-S8-C9", "value_degrees": 101.4}
{"angle": "S8-C9-C10", "value_degrees": 115.0}

## N[C@@H](NCc1ccccn1)c1cncnc1[N+](=O)[O-]

{"bond": "N1-C2", "length_angstrom": 1.454}
{"bond": "C2-N3", "length_angstrom": 1.459}
{"bond": "N3-C4", "length_angstrom": 1.467}
{"bond": "C4-C5", "length_angstrom": 1.505}
{"bond": "C5:C6", "length_angstrom": 1.393}
{"bond": "C6:C7", "length_angstrom": 1.387}
{"bond": "C7:C8", "length_angstrom": 1.389}
{"bond": "C8:C9", "length_angstrom": 1.389}
{"bond": "C9:N10", "length_angstrom": 1.337}
{"bond": "C2-C11", "length_angstrom": 1.522}
{"bond": "C11:C12", "length_angstrom": 1.396}
{"bond": "C12:N13", "length_angstrom": 1.333}
{"bond": "N13:C14", "length_angstrom": 1.332}
{"bond": "C14:N15", "length_angstrom": 1.332}
{"bond": "N15:C16", "length_angstrom": 1.316}
{"bond": "C16-N17", "length_angstrom": 1.479}
{"bond": "N17=O18", "length_angstrom": 1.227}
{"bond": "N17-O19", "length_angstrom": 1.213}
{"bond": "N10:C5", "length_angstrom": 1.338}
{"bond": "C16:C11", "length_angstrom": 1.385}

{"angle": "N1-C2-N3", "value_degrees": 107.5}
{"angle": "N1-C2-C11", "value_degrees": 112.2}
{"angle": "N3-C2-C11", "value_degrees": 110.1}
{"angle": "C2-N3-C4", "value_degrees": 113.4}
{"angle": "N3-C4-C5", "value_degrees": 111.0}
{"angle": "C4-C5-C6", "value_degrees": 121.2}
{"angle": "C4-C5-N10", "value_degrees": 116.0}
{"angle": "C6-C5-N10", "value_degrees": 122.7}
{"angle": "C5-C6-C7", "value_degrees": 118.9}
{"angle": "C6-C7-C8", "value_degrees": 118.6}
{"angle": "C7-C8-C9", "value_degrees": 118.4}
{"angle": "C8-C9-N10", "value_degrees": 123.4}
{"angle": "C9-N10-C5", "value_degrees": 117.9}
{"angle": "C2-C11-C12", "value_degrees": 121.6}